# Computed electron affinities of radicals (gas phase, 298.15 K, ±2 kJ/mol)

radical	anion	electron affinity (kJ/mol)
CC(C)C=CC([O])=O	CC(C)C=CC(=O)[O-]	325.1
[CH2]C(=O)CC(=O)C(C)=O	[CH2-]C(=O)CC(=O)C(C)=O	238.8
CC(=O)[CH]C(=O)C(C)=O	CC(=O)[CH-]C(=O)C(C)=O	307.2
[CH2]C(=O)C(=O)CC(C)=O	[CH2-]C(=O)C(=O)CC(C)=O	253.4
C1=C2CCC2=N[N]1	c1[n-]nc2c1CC2	268.4
CC#C[CH]C(=O)C=O	CC#C[CH-]C(=O)C=O	234.2
[CH2]C(=O)SCCOC	[CH2-]C(=O)SCCOC	218.1
CP(C)C[O]	CP(C)C[O-]	188.5
CS[C](O)C(=O)OCO	CS[C-](O)C(=O)OCO	173.6
N#Cc1nc(C[O])co1	N#Cc1nc(C[O-])co1	255.6